**Reaction energies, calculated (gas phase, 298.15 K, machine-learned potential, ±3 kJ/mol)**

reaction: heat of reaction (kJ/mol), ΔG (kJ/mol)
CCCCC(F)Cl + C (methane) -> CCC (propane) + CCC(F)Cl: 11, 6
CCCCC(F)Cl + O (water) -> CCCCC(O)F + Cl (hydrogen chloride): -11, -9
CN(C)CCC(Cl)CF + ClCl (chlorine) -> CN(C)C(Cl)CC(Cl)CF + Cl (hydrogen chloride): -149, -148
CN(C)CCC(Cl)CF -> CN(C)CC=CCF + Cl (hydrogen chloride): 65, 17
CN(C)CCC(Cl)OC(F)(F)F + O (water) -> CN(C)CCC(O)OC(F)(F)F + Cl (hydrogen chloride): -23, -18
CN(C)CCC(Cl)OC(F)(F)F -> CN(C)CC=COC(F)(F)F + Cl (hydrogen chloride): 66, 18
COC(=O)C(Cl)CCC(F)F + C (methane) -> CCCC(Cl)C(=O)OC + FCF: 37, 26
COC(=O)C(Cl)CCC(F)F + O (water) -> COC(=O)C(O)CCC(F)F + Cl (hydrogen chloride): 3, 3
COCC(Cl)CCBr -> COCC=CCBr + Cl (hydrogen chloride): 70, 24
COCC(Cl)CCBr -> C=CC(Cl)COC + Br (hydrogen bromide): 79, 32
COCC(Cl)CCCl + C (methane) -> CCCl (chloroethane) + COCC(C)Cl: 11, 1
COCC(Cl)CCCl + O (water) -> COCC(Cl)CCO + Cl (hydrogen chloride): 24, 28
COCC(Cl)CCc1cccs1 + O (water) -> COCC(O)CCc1cccs1 + Cl (hydrogen chloride): 15, 17
COCC(Cl)CCc1cccs1 -> COC=CCCc1cccs1 + Cl (hydrogen chloride): 56, 11
COCCCC(Cl)CC#N + ClCl (chlorine) -> N#CCC(Cl)CCCOCCl + Cl (hydrogen chloride): -135, -130
COCCCC(Cl)CC#N + ClCl (chlorine) -> COCC(Cl)CC(Cl)CC#N + Cl (hydrogen chloride): -124, -120
COCCCC(Cl)OC(C)=O + ClCl (chlorine) -> CC(=O)OC(Cl)CCCOCCl + Cl (hydrogen chloride): -134, -130
COCCCC(Cl)OC(C)=O + O (water) -> CC(=O)O (acetic acid) + COCCCC(O)Cl: -7, -9
COc1ccc(CCC(Cl)N(C)C)cc1 + O[N+](=O)[O-] (nitric acid) -> COc1ccc(CCC(Cl)N(C)C)c([N+](=O)[O-])c1 + O (water): -121, -113
COc1ccc(CCC(Cl)N(C)C)cc1 + O[N+](=O)[O-] (nitric acid) -> COc1ccc(CCC(Cl)N(C)C)cc1[N+](=O)[O-] + O (water): -105, -99
CP(C)C(Cl)CCO + ClCl (chlorine) -> CP(CCl)C(Cl)CCO + Cl (hydrogen chloride): -112, -109
CP(C)C(Cl)CCO -> CP(C)C(Cl)CC=O + [H][H] (hydrogen): 78, 39
CP(C)CCC(Cl)P(C)C -> CP(C)C=CCP(C)C + Cl (hydrogen chloride): 55, 10
CP(C)CCC(Cl)P(C)C + C (methane) -> CC(Cl)P(C)C + CCP(C)C: 14, 3